**Reaction enthalpies from bond strengths (calculated, gas phase, 298.15 K, bond dissociation enthalpies in kJ/mol, from a machine-learned potential, ±2 kJ/mol)**

CCCC(C=O)CC=O + water (O) → CCCC(CC=O)C(=O)O + hydrogen ([H][H]); broken C-H in CCCC(C=O)CC=O 376.4, O-H in water (O) 496.4; formed C-O in CCCC(CC=O)C(=O)O 456.7, H-H in hydrogen ([H][H]) 435.4; ΔH 872.8 - 892.1 = -19.3 kJ/mol

NC(=O)CCCC[N+](=O)[O-] + ammonia (N) → hydrazine (NN) + O=CCCCC[N+](=O)[O-]; broken N-C in NC(=O)CCCC[N+](=O)[O-] 414.8, N-H in ammonia (N) 448.6; formed N-N in hydrazine (NN) 273.5, C-H in O=CCCCC[N+](=O)[O-] 375.5; ΔH 863.4 - 649.0 = 214.4 kJ/mol

CCC(CN)CCC(=O)O + methane (C) → CCCC(=O)O + CCCCN; broken C-C in CCC(CN)CCC(=O)O 366.4, C-H in methane (C) 438.0; formed C-C in CCCC(=O)O 375.6, C-H in CCCCN 414.8; ΔH 804.4 - 790.4 = 14.0 kJ/mol

COP(C)(=O)OCc1ccc(F)cc1 + methane (C) → COP(C)(=O)OC + Cc1ccc(F)cc1; broken O-C in COP(C)(=O)OCc1ccc(F)cc1 338.7, C-H in methane (C) 438.0; formed O-C in COP(C)(=O)OC 374.2, C-H in Cc1ccc(F)cc1 375.1; ΔH 776.7 - 749.3 = 27.4 kJ/mol

NC(=O)COC(=O)C(O)C(N)=O + hydrogen peroxide (OO) → hydroxylamine (NO) + NC(=O)C(O)C(=O)OCC(=O)O; broken N-C in NC(=O)COC(=O)C(O)C(N)=O 435.4, O-O in hydrogen peroxide (OO) 209.5; formed N-O in hydroxylamine (NO) 265.9, C-O in NC(=O)C(O)C(=O)OCC(=O)O 462.7; ΔH 644.9 - 728.6 = -83.7 kJ/mol